Dissociation curves (computed, gas phase, molecules kept rigid in the shapes that they have in contact, zero with the same shapes far apart, ±0.4 kJ/mol)

**C=C=CC(C)=O and N-methylacetamide, CNC(C)=O, C···C**

distance (Å): interaction energy (kJ/mol)
- 2.86: -15
- 3.06: -26
- 3.26: -28
- 3.46: -27
- 3.66: -24
- 3.96: -19
- 4.26: -15
- 4.76: -10
- 5.26: -6
- 6.26: -3
- 7.26: -2
- 9.26: -1

**C[C@@H]([SiH3])CN and 2-pyridone, O=c1cccc[nH]1, N···H**

- 1.51: -24
- 1.71: -47
- 1.91: -52
- 2.11: -49
- 2.31: -43
- 2.61: -33
- 2.91: -25
- 3.41: -15
- 3.91: -9
- 4.91: -4
- 5.91: -2
- 7.91: 0

**CCC(C)(C)Br and OC=O, Br···H**

- 2.04: -12
- 2.24: -25
- 2.44: -28
- 2.64: -26
- 2.84: -23
- 3.14: -18
- 3.44: -13
- 3.94: -8
- 4.44: -5
- 5.44: -2
- 6.44: -1
- 8.44: 0

**CC(C)[C@@H](O)S and OC=O, S···H**

- 1.86: -17
- 2.06: -46
- 2.26: -53
- 2.46: -49
- 2.66: -42
- 2.96: -32
- 3.26: -23
- 3.76: -13
- 4.26: -8
- 5.26: -3
- 6.26: -1
- 8.26: 0